Tautomeric equilibria, calculated (isolated molecules, 298.15 K, ±0.5 kcal/mol)

tautomer A,tautomer B,ΔH (A to B) (kcal/mol),ΔG (A to B) (kcal/mol)
COC(CC(C)=O)C(=O)O,COC(CC(C)=O)=C(O)O,22.9,23.4
COC(CC(C)=O)C(=O)O,C=C(O)CC(OC)=C(O)O,35.6,36.5
COC(CC(C)=O)C(=O)O,COC(C=C(C)O)C(=O)O,8.0,9.1
COC(CC(C)=O)C(=O)O,COC(C=C(C)O)=C(O)O,28.0,28.5